Conformers of OB(O)/C=C/C=C/C=C\Cc1ccccc1 (calculated, isolated molecules, atoms numbered as in the SMILES, hydrogens last, machine-learned potential, ±0.4 kJ/mol)

conformer,shape,relative energy (kJ/mol)
1,H17-O1-B2-O3 -180°; O1-B2-O3-H18 0°; O1-B2-C4-C5 179°; C4-C5-C6-C7 179°; C6-C7-C8-C9 180°,0.00
2,H17-O1-B2-O3 0°; O1-B2-O3-H18 179°; O1-B2-C4-C5 178°; C4-C5-C6-C7 -180°; C6-C7-C8-C9 -180°,1.92